Computed reaction energies (isolated molecules, 298.15 K, ±0.6 kcal/mol)

reaction: ΔH (kcal/mol) | Gibbs energy of reaction (kcal/mol)
COC(C)(C)CS + chlorine, ClCl -> CC(C)(CS)OCCl + hydrogen chloride, Cl: -31.1 | -30.3
CN(C)c1cscc1O + chlorine, ClCl -> CN(C)c1c(O)csc1Cl + hydrogen chloride, Cl: -25.1 | -24.8